Enthalpies of homolysis of C=CC1CC1C#N, computed (gas phase, 298.15 K, machine-learned potential, ±1.8 kJ/mol):

bond: radicals formed | enthalpy of homolysis (kJ/mol)
- C-C: [CH]=C + N#CC1[CH]C1 | 462.2
- C-C: C=CC1[CH]C1 + [C]#N | 538.1
- C-H: [CH]=CC1CC1C#N + [H] | 468.0
- C-H: C=[C]C1CC1C#N + [H] | 449.4
- C-H: C=C[C]1CC1C#N + [H] | 402.4
- C-H: C=CC1[CH]C1C#N + [H] | 458.7
- C-H: C=CC1C[C]1C#N + [H] | 433.4